Calculated heats of reaction (gas phase, 298.15 K, ±0.03 eV):

| reaction | reaction enthalpy (eV) |
| --- | --- |
| N#CC(O)CCc1ccccc1 + ClCl → N#CC(O)CCc1cccc(Cl)c1 + Cl | -1.259 |
| N#CC(O)CCc1ccccc1 + O[N+](=O)[O-] → N#CC(O)CCc1ccc([N+](=O)[O-])cc1 + O | -1.295 |
| N#CC(O)CCc1ccccc1 + O → NC(=O)C(O)CCc1ccccc1 | -0.959 |
| N#CC(O)CCc1ccccc1 → N#CC=CCc1ccccc1 + O | 0.277 |
| N#CC(O)CCc1ccccc1 → N#CC(=O)CCc1ccccc1 + [H][H] | 0.875 |
| N#CC(O)CCc1ccccc1 + ClCl → N#CC(O)CCc1ccc(Cl)cc1 + Cl | -1.250 |
| N#CC(O)CCc1ccccc1 + ClCl → N#CC(O)(Cl)CCc1ccccc1 + Cl | -1.227 |
| N#CC(O)CCc1ccccc1 + C → CCC(O)C#N + Cc1ccccc1 | 0.171 |
| OB(O)C=C(O)Cc1ccco1 + ClCl → OB(O)C=C(O)C(Cl)c1ccco1 + Cl | -1.121 |
| OB(O)C=C(O)Cc1ccco1 + O → OB(O)CC(O)(O)Cc1ccco1 | -0.534 |
| OB(O)C=C(O)Cc1ccco1 + C → CC(O)=CB(O)O + Cc1ccco1 | 0.015 |
| OB(O)C=C(O)Cc1ccco1 + Br → OB(O)C(Br)C(O)Cc1ccco1 | -0.321 |
| OB(O)C=C(O)Cc1ccco1 + ClCl → OB(O)C=C(O)Cc1ccc(Cl)o1 + Cl | -1.161 |
| OB(O)C=C(O)Cc1ccco1 + O[N+](=O)[O-] → O=[N+]([O-])c1ccoc1CC(O)=CB(O)O + O | -1.254 |
| OB(O)C=C(O)Cc1ccco1 + ClCl → OB(O)C=C(O)Cc1occc1Cl + Cl | -1.164 |
| OB(O)C=C(O)Cc1ccco1 + O[N+](=O)[O-] → O=[N+]([O-])c1coc(CC(O)=CB(O)O)c1 + O | -1.209 |
| O=C(O)N(Br)c1ccc([N+](=O)[O-])cc1 + CO → COC(=O)N(Br)c1ccc([N+](=O)[O-])cc1 + O | -0.222 |
| O=C(O)N(Br)c1ccc([N+](=O)[O-])cc1 + O → O=C(O)O + O=[N+]([O-])c1ccc(NBr)cc1 | -0.125 |
| O=C(O)N(Br)c1ccc([N+](=O)[O-])cc1 + O[N+](=O)[O-] → O=C(O)N(Br)c1ccc([N+](=O)[O-])c([N+](=O)[O-])c1 + O | -0.787 |
| O=C(O)N(Br)c1ccc([N+](=O)[O-])cc1 + O[N+](=O)[O-] → O=C(O)N(Br)c1ccc([N+](=O)[O-])cc1[N+](=O)[O-] + O | -1.013 |
| O=C(O)N(Br)c1ccc([N+](=O)[O-])cc1 + ClCl → O=C(O)N(Br)c1ccc([N+](=O)[O-])cc1Cl + Cl | -1.170 |
| O=C(O)N(Br)c1ccc([N+](=O)[O-])cc1 + 3 [H][H] → Nc1ccc(N(Br)C(=O)O)cc1 + 2 O | -4.793 |
| O=C(O)N(Br)c1ccc([N+](=O)[O-])cc1 + ClCl → O=C(O)N(Br)c1ccc([N+](=O)[O-])c(Cl)c1 + Cl | -0.938 |
| O=C(O)N(Br)c1ccc([N+](=O)[O-])cc1 + CN → CNC(=O)N(Br)c1ccc([N+](=O)[O-])cc1 + O | -0.341 |
| O=C(NCCO)NCCO → O=CCNC(=O)NCCO + [H][H] | 0.744 |
| O=C(NCCO)NCCO + C → CCNC(=O)NCCO + CO | 0.307 |
| O=C(NCCO)NCCO + O → NCCO + O=C(O)NCCO | 0.160 |
| O=C(NCCO)NCCO + ClCl → O=C(NCCO)NC(Cl)CO + Cl | -1.431 |
| O=C(NCCO)NCCO + C → CCO + CNC(=O)NCCO | 0.269 |
| O=C(NCCO)NCCO → C=CNC(=O)NCCO + O | 0.302 |
| O=C(NCCO)NCCO + ClCl → O=C(NCCO)NCC(O)Cl + Cl | -1.580 |
| COc1ccc(C2OC2C(N)=O)cc1 + ClCl → COc1ccc(C2(Cl)OC2C(N)=O)cc1 + Cl | -1.250 |
| COc1ccc(C2OC2C(N)=O)cc1 + ClCl → COc1ccc(C2OC2(Cl)C(N)=O)cc1 + Cl | -1.168 |
| COc1ccc(C2OC2C(N)=O)cc1 + O → COc1ccc(C(O)C(O)C(N)=O)cc1 | -0.986 |
| COc1ccc(C2OC2C(N)=O)cc1 + ClCl → COc1ccc(C2OC2C(N)=O)cc1Cl + Cl | -1.187 |
| COc1ccc(C2OC2C(N)=O)cc1 + O[N+](=O)[O-] → COc1ccc(C2OC2C(N)=O)cc1[N+](=O)[O-] + O | -1.003 |
| COc1ccc(C2OC2C(N)=O)cc1 + O[N+](=O)[O-] → COc1ccc(C2OC2C(N)=O)c([N+](=O)[O-])c1 + O | -1.196 |
| COc1ccc(C2OC2C(N)=O)cc1 + O → COc1ccc(C2OC2C(=O)O)cc1 + N | 0.200 |
| COc1ccc(C2OC2C(N)=O)cc1 + C → COc1ccc(C2OC2C)cc1 + NC=O | 0.355 |
| NC(N)C(=O)NCS + C → CC(=O)NCS + NCN | 0.347 |
| NC(N)C(=O)NCS + ClCl → NC(N)C(=O)NC(S)Cl + Cl | -1.150 |
| NC(N)C(=O)NCS + C → CC(N)N + O=CNCS | 0.475 |
| NC(N)C(=O)NCS + O → NC(N)C(=O)O + NCS | 0.355 |
| NC(N)C(=O)NCS + ClCl → NC(N)(Cl)C(=O)NCS + Cl | -1.440 |
| C#CCC=Cc1cccc(S)c1 + O[N+](=O)[O-] → C#CCC=Cc1cccc(S)c1[N+](=O)[O-] + O | -1.091 |
| C#CCC=Cc1cccc(S)c1 + C=CC=C → C#CCC1CC=CCC1c1cccc(S)c1 | -1.695 |
| C#CCC=Cc1cccc(S)c1 + ClCl → C#CCC=Cc1cc(S)cc(Cl)c1 + Cl | -1.271 |
| C#CCC=Cc1cccc(S)c1 + Cl → C#CCC(Cl)Cc1cccc(S)c1 | -0.610 |
| C#CCC=Cc1cccc(S)c1 + C → C#CCC + C=Cc1cccc(S)c1 | 0.199 |
| C#CCC=Cc1cccc(S)c1 + Cl → C#CCCC(Cl)c1cccc(S)c1 | -0.585 |
| C#CCC=Cc1cccc(S)c1 + Br → C#CCCC(Br)c1cccc(S)c1 | -0.680 |
| C#CCC=Cc1cccc(S)c1 + O → C#CCC(O)Cc1cccc(S)c1 | -0.459 |
| OB(O)n1ncnn1 + O[N+](=O)[O-] → O=[N+]([O-])c1nnn(B(O)O)n1 + O | -0.533 |
| OB(O)n1ncnn1 + ClCl → OB(O)n1nnc(Cl)n1 + Cl | -1.074 |